**Computed bond dissociation enthalpy by substituent (gas phase, 298.15 K, ±0.03 eV)**

{"substituent": "acetyl", "molecule": "COC(=O)c1ccc(C(C)=O)cc1", "product": "COC(=O)c1c[c]c(C(C)=O)cc1 + [H]", "bond_dissociation_enthalpy_ev": 4.862}
{"substituent": "vinyl", "molecule": "C=Cc1ccc(C(=O)OC)cc1", "product": "C=Cc1[c]cc(C(=O)OC)cc1 + [H]", "bond_dissociation_enthalpy_ev": 4.872}
{"substituent": "ethyl", "molecule": "CCc1ccc(C(=O)OC)cc1", "product": "CCc1[c]cc(C(=O)OC)cc1 + [H]", "bond_dissociation_enthalpy_ev": 4.891}
{"substituent": "cyanomethyl", "molecule": "COC(=O)c1ccc(CC#N)cc1", "product": "COC(=O)c1c[c]c(CC#N)cc1 + [H]", "bond_dissociation_enthalpy_ev": 4.902}
{"substituent": "peroxycarboxy", "molecule": "COC(=O)c1ccc(C(=O)OO)cc1", "product": "COC(=O)c1c[c]c(C(=O)OO)cc1 + [H]", "bond_dissociation_enthalpy_ev": 4.952}

{"substituent": "4-nitrophenyl", "molecule": "O=c1ccoc(-c2ccc([N+](=O)[O-])cc2)c1", "product": "O=c1[c]c(-c2ccc([N+](=O)[O-])cc2)occ1 + [H]", "bond_dissociation_enthalpy_ev": 4.996}
{"substituent": "carboxymethyl", "molecule": "O=C(O)Cc1cc(=O)cco1", "product": "O=C(O)Cc1[c]c(=O)cco1 + [H]", "bond_dissociation_enthalpy_ev": 5.041}
{"substituent": "H", "molecule": "O=c1ccocc1", "product": "O=c1[c]cocc1 + [H]", "bond_dissociation_enthalpy_ev": 5.043}
{"substituent": "hydroxy", "molecule": "O=c1ccoc(O)c1", "product": "O=c1[c]c(O)occ1 + [H]", "bond_dissociation_enthalpy_ev": 5.094}
{"substituent": "methylsulfonyl", "molecule": "CS(=O)(=O)c1cc(=O)cco1", "product": "CS(=O)(=O)c1[c]c(=O)cco1 + [H]", "bond_dissociation_enthalpy_ev": 5.127}

{"substituent": "methyl", "molecule": "Cc1cccc(S(=O)(=O)NCC(N)=O)c1", "product": "Cc1cc[c]c(S(=O)(=O)NCC(N)=O)c1 + [H]", "bond_dissociation_enthalpy_ev": 4.966}
{"substituent": "bromo", "molecule": "NC(=O)CNS(=O)(=O)c1cccc(Br)c1", "product": "NC(=O)CNS(=O)(=O)c1[c]ccc(Br)c1 + [H]", "bond_dissociation_enthalpy_ev": 4.972}
{"substituent": "chloro", "molecule": "NC(=O)CNS(=O)(=O)c1cccc(Cl)c1", "product": "NC(=O)CNS(=O)(=O)c1[c]ccc(Cl)c1 + [H]", "bond_dissociation_enthalpy_ev": 4.979}
{"substituent": "methoxy", "molecule": "COc1cccc(S(=O)(=O)NCC(N)=O)c1", "product": "COc1cc[c]c(S(=O)(=O)NCC(N)=O)c1 + [H]", "bond_dissociation_enthalpy_ev": 5.005}
{"substituent": "acetoxy", "molecule": "CC(=O)Oc1cccc(S(=O)(=O)NCC(N)=O)c1", "product": "CC(=O)Oc1cc[c]c(S(=O)(=O)NCC(N)=O)c1 + [H]", "bond_dissociation_enthalpy_ev": 5.017}